# Calculated reaction thermochemistry (isolated molecules, 298.15 K, ±0.7 kcal/mol)

| reaction | heat of reaction (kcal/mol) | ΔG (kcal/mol) |
| --- | --- | --- |
| CCc1ccccc1S + O[N+](=O)[O-] (nitric acid) → CCc1cccc([N+](=O)[O-])c1S + O (water) | -27.0 | -25.2 |
| CCc1ccccc1S + C (methane) → CC (ethane) + Cc1ccccc1S | 2.8 | 1.9 |
| CCc1ccccc1S + ClCl (chlorine) → CCc1cccc(Cl)c1S + Cl (hydrogen chloride) | -29.3 | -28.6 |
| CCc1ccccc1S + O[N+](=O)[O-] (nitric acid) → CCc1cc([N+](=O)[O-])ccc1S + O (water) | -31.1 | -29.6 |